Electron affinities of radicals, calculated (gas phase, 298.15 K, from a machine-learned potential, ±0.02 eV)

radical: anion | electron affinity (eV)
- O=C1[CH]CC(Cl)CC1F: O=C1[CH-]CC(Cl)CC1F | 2.274
- O=C1CCC(Cl)C[C]1F: O=C1CCC(Cl)C[C-]1F | 1.969
- O=C1CCC(Cl)C[C]1S: O=C1CCC(Cl)C[C-]1S | 1.961
- O=C1CCC(Cl)CC1[S]: O=C1CCC(Cl)CC1[S-] | 2.879
- O=C1[CH]CC(Cl)CC1[N+](=O)[O-]: O=C1[CH-]CC(Cl)CC1[N+](=O)[O-] | 2.632
- O=C1[CH]CC(F)CC1C(F)(F)F: O=C1[CH-]CC(F)CC1C(F)(F)F | 2.282
- O=C1CCC(F)C[C]1C(F)(F)F: O=C1CCC(F)C[C-]1C(F)(F)F | 2.697